Tautomeric equilibria, calculated (isolated molecules, 298.15 K, ±0.03 eV)

tautomer A: tautomer B; ΔH (A to B) (eV); ΔG (A to B) (eV); B at equilibrium (%)
C=C(O)c1cccc(S(=O)(=O)NCCl)c1: CC(=O)c1cccc(S(=O)(=O)NCCl)c1; -0.672; -0.669; >99
C=C(O)c1cccc(S(=O)(=O)NCN(C)C)c1: CC(=O)c1cccc(S(=O)(=O)NCN(C)C)c1; -0.546; -0.563; >99
C=C(O)c1cccc(S(=O)(=O)NCN)c1: CC(=O)c1cccc(S(=O)(=O)NCN)c1; -0.527; -0.545; >99
C=C(O)c1cccc(S(=O)(=O)NCO)c1: CC(=O)c1cccc(S(=O)(=O)NCO)c1; -0.514; -0.531; >99
CC(C)(C)c1cccc(S(=O)(=O)NC=C(N)O)c1: CC(C)(C)c1cccc(S(=O)(=O)NCC(N)=O)c1; -0.893; -0.890; >99
CC(C)(C)c1cccc(S(=O)(=O)NCC(=N)O)c1: CC(C)(C)c1cccc(S(=O)(=O)NCC(N)=O)c1; -0.545; -0.536; >99
CC(C)(C)c1cccc(S(=O)(=O)NC=CO)c1: CC(C)(C)c1cccc(S(=O)(=O)NCC=O)c1; -0.186; -0.209; >99
CC(C)CNS(=O)(=O)c1cccc(C(=N)O)c1: CC(C)CNS(=O)(=O)c1cccc(C(N)=O)c1; -0.533; -0.550; >99
CC(C)CNS(=O)(=O)C1=CC=CC(=S)C1: CC(C)CNS(=O)(=O)c1cccc(S)c1; -1.028; -1.037; >99